Reaction enthalpies from bond strengths, computed (isolated molecules, 298.15 K, bond dissociation enthalpies in kJ/mol, machine-learned potential, ±3 kJ/mol):

CC(=O)OCNC(=O)c1cccc(Cl)c1 + BrBr (bromine) → CC(=O)OBr + O=C(NCBr)c1cccc(Cl)c1; broken O-C in CC(=O)OCNC(=O)c1cccc(Cl)c1 359.1, Br-Br in BrBr (bromine) 192.5; formed O-Br in CC(=O)OBr 177.8, C-Br in O=C(NCBr)c1cccc(Cl)c1 266.4; ΔH 551.6 - 444.2 = 107.4 kJ/mol

COC(=O)c1ccc(C(C)=O)o1 + O (water) → CO (methanol) + CC(=O)c1ccc(C(=O)O)o1; broken C-O in COC(=O)c1ccc(C(C)=O)o1 373.9, O-H in O (water) 496.4; formed C-O in CO (methanol) 384.1, O-H in CC(=O)c1ccc(C(=O)O)o1 464.6; ΔH 870.3 - 848.7 = 21.6 kJ/mol